**Computed geometry (gas phase, Å, at the energy minimum)**

C=CC/C=N\OC(=O)Cc1ccc(C#N)cc1, C13H12N2O2

29
C=CC/C=N\OC(=O)Cc1ccc(C#N)cc1
C -2.0108 -2.2772 0.6009
C -1.0968 -1.6823 -0.1625
C -1.0859 -1.7560 -1.6654
C 0.2097 -2.3188 -2.1748
N 1.3330 -1.7187 -2.2572
O 1.1592 -0.3772 -1.8124
C 2.3351 0.2686 -1.5722
O 3.4269 -0.1877 -1.7190
C 2.0086 1.6573 -1.0577
C 1.0399 1.5953 0.0938
C -0.2934 1.9656 -0.0670
C -1.1992 1.8278 0.9749
C -0.7705 1.3117 2.1979
C -1.7075 1.1382 3.2697
N -2.4654 0.9859 4.1321
C 0.5662 0.9483 2.3753
C 1.4610 1.0937 1.3262
H -2.8107 -2.8640 0.1689
H -1.9857 -2.1852 1.6772
H -0.3062 -1.0968 0.2921
H -1.9075 -2.3813 -2.0105
H -1.2162 -0.7553 -2.0797
H 0.2614 -3.3519 -2.4961
H 2.9508 2.1152 -0.7667
H 1.5812 2.2334 -1.8785
H -0.6293 2.3517 -1.0198
H -2.2346 2.1066 0.8453
H 0.8926 0.5520 3.3256
H 2.4943 0.8010 1.4596

Rotational constants (GHz): 0.678, 0.358, 0.265

CO/N=C(/B(O)OP(C)C)c1cnnc(B(O)O)n1, C7H13B2N4O5P

32
CO/N=C(/B(O)OP(C)C)c1cnnc(B(O)O)n1
C 0.6626 -2.3820 4.1665
O 0.9189 -1.5584 3.0318
N -0.0120 -1.8462 2.0549
C 0.1159 -1.1341 0.9903
B -0.9562 -1.4435 -0.1329
O -1.9674 -2.3122 0.1160
O -0.8205 -0.8312 -1.3267
P -1.7413 -1.1286 -2.6946
C -3.3153 -0.3564 -2.1855
C -1.0625 0.2439 -3.6814
C 1.1656 -0.1024 0.8100
C 2.5331 -0.3691 0.9761
N 3.4610 0.5473 0.7517
N 3.0611 1.7630 0.3696
C 1.7576 2.0028 0.2287
B 1.3383 3.4631 -0.2318
O 0.0295 3.7481 -0.4112
O 2.2789 4.4050 -0.4466
N 0.7731 1.1012 0.4282
H -0.3374 -2.1939 4.5512
H 1.4073 -2.0991 4.9035
H 0.7709 -3.4326 3.9049
H -1.8978 -2.6739 1.0046
H -3.1525 0.6356 -1.7627
H -3.9573 -0.2711 -3.0632
H -3.8134 -0.9915 -1.4558
H -1.6439 0.3342 -4.5996
H -1.1001 1.1857 -3.1338
H -0.0317 0.0238 -3.9530
H 2.8841 -1.3403 1.2917
H -0.5036 2.9714 -0.2160
H 3.1549 4.0415 -0.2848

Rotational constants (GHz): 0.324, 0.279, 0.171